Calculated isomers (isolated molecules, 298.15 K, ±1 kJ/mol):

C6H7F3O3S

isomer: relative enthalpy (kJ/mol)
CS/C=C/C(=O)OCOC(F)(F)F: 0
CS/C=C\C(=O)OCOC(F)(F)F: 3

C10H17N

C1C[C@H]2CC[C@@H]3CCN[C@]23C1: 0
C1C[C@H]2CC[C@H]3CCN[C@@]23C1: 45
C1C[C@H]2CC[C@H]3CCN[C@]23C1: 55
C1C[C@H]2CC[C@@H]3CCN[C@@]23C1: 203

C7H7NO

carbamoylbenzene (NC(=O)c1ccccc1): 0
2-acetylpyridine (CC(=O)c1ccccn1): 66
Cc1cccnc1C=O: 87